# Interaction energies, computed (isolated molecules, molecules kept rigid in the shapes that they have in contact, zero with the same shapes far apart, ±0.4 kJ/mol)

## ON1C=CCC1 and c1cnc[nH]1, N···H

| distance (Å) | energy (kJ/mol) |
| --- | --- |
| 1.61 | -12.1 |
| 1.81 | -28.1 |
| 2.01 | -31.7 |
| 2.21 | -29.7 |
| 2.41 | -25.8 |
| 2.71 | -19.6 |
| 3.01 | -14.4 |
| 3.51 | -8.5 |
| 4.01 | -5.1 |
| 5.01 | -2.1 |
| 6.01 | -1.0 |
| 8.01 | -0.3 |

## vinyl chloride (C=CCl) and N-methylacetamide (CNC(C)=O), Cl···C

| distance (Å) | energy (kJ/mol) |
| --- | --- |
| 3.18 | -11.8 |
| 3.38 | -18.9 |
| 3.58 | -20.6 |
| 3.78 | -19.6 |
| 3.98 | -17.4 |
| 4.28 | -13.8 |
| 4.58 | -10.7 |
| 5.08 | -6.8 |
| 5.58 | -4.4 |
| 6.58 | -2.1 |
| 7.58 | -1.1 |
| 9.58 | -0.5 |